Isomers (calculated, gas phase, 298.15 K)

**C12H17ClN6O2S (±0.04 eV)**

{"isomer": "CCN1CN(Cc2nncs2)C[C@]1(Cl)OCc1cc(O)n[nH]1", "delta_h_relative_to_the_lowest_isomer_listed_ev": 0.000}
{"isomer": "CN[C@H]1C[C@@](Cl)(NO)S[C@]1(C#N)[C@H](O)c1cccnc1NN", "delta_h_relative_to_the_lowest_isomer_listed_ev": 0.698}

**C5H8O3S2 (±0.02 eV)**

{"isomer": "C[S@](=O)C1=CCCS1(=O)=O", "delta_h_relative_to_the_lowest_isomer_listed_ev": 0.000}
{"isomer": "C[S@](=O)CC(=C=O)[S@](C)=O", "delta_h_relative_to_the_lowest_isomer_listed_ev": 0.619}

**C9H12O4 (±0.01 eV)**

{"isomer": "C=CO[C@H](/C=C\\C(=O)OC)C(C)=O", "delta_h_relative_to_the_lowest_isomer_listed_ev": 0.117}
{"isomer": "C=CO[C@H](/C=C/C(=O)OC)C(C)=O", "delta_h_relative_to_the_lowest_isomer_listed_ev": 0.000}

**C10H8F3NO3 (±0.03 eV)**

{"isomer": "CC(=O)Oc1cc(C(C)=O)nc(C(F)(F)F)c1", "delta_h_relative_to_the_lowest_isomer_listed_ev": 1.007}
{"isomer": "O=[N+]([O-])CO/C=C\\c1ccc(C(F)(F)F)cc1", "delta_h_relative_to_the_lowest_isomer_listed_ev": 4.778}
{"isomer": "N#Cc1ccc(C(F)(F)F)c(O)c1OCCO", "delta_h_relative_to_the_lowest_isomer_listed_ev": 1.971}
{"isomer": "O=C[C@H](Cc1ccc([N+](=O)[O-])cc1)C(F)(F)F", "delta_h_relative_to_the_lowest_isomer_listed_ev": 4.059}
{"isomer": "O=C(CC(F)(F)F)Nc1cccc(C(=O)O)c1", "delta_h_relative_to_the_lowest_isomer_listed_ev": 0.001}
{"isomer": "O=[N+]([O-])c1ccc([C@H](O)/C=C/C(F)(F)F)cc1", "delta_h_relative_to_the_lowest_isomer_listed_ev": 4.495}
{"isomer": "O=C1OC[C@H](c2ccncc2)[C@H]1OC(F)(F)F", "delta_h_relative_to_the_lowest_isomer_listed_ev": 1.419}
{"isomer": "NC(=O)COC(=O)c1cccc(C(F)(F)F)c1", "delta_h_relative_to_the_lowest_isomer_listed_ev": 0.367}
{"isomer": "O=C(/C=C(\\O)c1ccncc1)COC(F)(F)F", "delta_h_relative_to_the_lowest_isomer_listed_ev": 1.591}
{"isomer": "O=C(COC(F)(F)F)/N=C/Oc1ccccc1", "delta_h_relative_to_the_lowest_isomer_listed_ev": 1.929}
{"isomer": "O=C(O)c1cccc(C(=O)NCC(F)(F)F)c1", "delta_h_relative_to_the_lowest_isomer_listed_ev": 0.000}
{"isomer": "O=C(O)N(c1ccc(C(F)(F)F)cc1)[C@H]1CO1", "delta_h_relative_to_the_lowest_isomer_listed_ev": 1.759}

**C10H15N3O2 (±0.011 eV)**

{"isomer": "C[C@H](c1cnnc(O)n1)[C@@H]1CCCCO1", "delta_h_relative_to_the_lowest_isomer_listed_ev": 0.000}
{"isomer": "C[C@H](c1cnnc(O)n1)[C@H]1CCCCO1", "delta_h_relative_to_the_lowest_isomer_listed_ev": 0.024}

**C11H13Cl (±0.01 eV)**

{"isomer": "Cl[C@H]1CCC[C@@H]1c1ccccc1", "delta_h_relative_to_the_lowest_isomer_listed_ev": 0.000}
{"isomer": "Cl[C@H]1CCC[C@H]1c1ccccc1", "delta_h_relative_to_the_lowest_isomer_listed_ev": 0.048}

**C14H19NO2 (±0.012 eV)**

{"isomer": "CC(C)(C)CC(=O)O/N=C\\Cc1ccccc1", "delta_h_relative_to_the_lowest_isomer_listed_ev": 0.021}
{"isomer": "CC(C)(C)CC(=O)O/N=C/Cc1ccccc1", "delta_h_relative_to_the_lowest_isomer_listed_ev": 0.000}

**C15H28N2O2 (±0.013 eV)**

{"isomer": "N[C@H]1C[C@@H](C(=O)NC2CCCCC2)CC[C@@H]1CCO", "delta_h_relative_to_the_lowest_isomer_listed_ev": 0.000}
{"isomer": "N[C@H]1C[C@H](C(=O)NC2CCCCC2)CC[C@@H]1CCO", "delta_h_relative_to_the_lowest_isomer_listed_ev": 0.270}
{"isomer": "N[C@H]1C[C@@H](C(=O)NC2CCCCC2)CC[C@H]1CCO", "delta_h_relative_to_the_lowest_isomer_listed_ev": 0.287}
{"isomer": "N[C@H]1C[C@H](C(=O)NC2CCCCC2)CC[C@H]1CCO", "delta_h_relative_to_the_lowest_isomer_listed_ev": 0.123}